# Geometry and vibrations of OC[C@H]1C[C@H](O)CC[C@](O)(/C=N/O)C1, C9H17NO4, computed (isolated molecules, Å, at the energy minimum)

Harmonic vibrations (cm^-1): 54, 86, 99, 119, 142, 187, 198, 218, 232, 275, 282, 316, 336, 365, 375, 383, 391, 416, 424, 466, 477, 504, 518, 550, 623, 702, 785, 837, 862, 896, 919, 942, 959, 968, 972, 990, 1037, 1064, 1075, 1087, 1114, 1126, 1144, 1154, 1177, 1224, 1233, 1257, 1264, 1269, 1289, 1305, 1313, 1340, 1363, 1369, 1382, 1390, 1407, 1415, 1426, 1442, 1447, 1473, 1481, 1488, 1491, 1514, 1531, 1698, 3000, 3003, 3027, 3032, 3037, 3043, 3052, 3054, 3078, 3080, 3088, 3100, 3124, 3714, 3813, 3831, 3835
Zero-point energy: 703 kJ/mol
Entropy at 298.15 K (vibrations below 60 cm^-1 counted as 60): 491.6 J/(mol K)
Rotational constants (GHz): 0.809, 0.563, 0.428

31
OC[C@H]1C[C@H](O)CC[C@](O)(/C=N/O)C1
H 0.0597 2.7921 -0.9083
H -3.2216 0.1189 -0.8547
C 2.2018 1.3834 -0.3111
C -1.6368 -0.7617 0.2832
H 0.2516 -3.0357 -0.9472
H 2.2164 2.4317 -0.0023
H 0.4125 -0.6345 -1.7555
H 0.4552 0.9414 0.7956
O -1.9330 2.1530 0.3748
O 1.6324 -1.9794 3.1159
O -0.5832 -2.6446 -0.6751
O 3.0911 0.6453 0.5097
N 1.3581 -1.4654 1.8438
H -2.3552 -1.5520 0.5035
H -0.3796 -2.5466 2.0119
H -1.8767 -0.3887 -1.8424
H -1.5758 -0.1264 1.1678
C -0.2898 -1.4537 0.0647
H 2.5664 1.3361 -1.3429
H 0.0778 1.5528 -2.1563
H 2.5769 -0.0038 1.0058
H -2.8799 2.0996 0.5199
C -1.6347 1.5328 -0.8765
C -0.1441 1.7369 -1.1015
H 1.6909 -1.0649 -0.6358
C 0.7733 0.8651 -0.2482
H -2.1601 2.0697 -1.6735
C 0.7062 -0.5985 -0.7048
H 2.4953 -1.6090 3.3172
C 0.2344 -1.8772 1.4130
C -2.1295 0.0834 -0.8909